Computed isomers (isolated molecules, 298.15 K)

C12H21NO4S (±0.3 kcal/mol)

isomer                                                 relative enthalpy (kcal/mol)
NS(=O)(=O)[C@@H]1CCC[C@@H]2CCCC[C@H](C(=O)O)[C@@H]21   4.3
NS(=O)(=O)[C@@H]1CCC[C@@H]2CCCC[C@H](C(=O)O)[C@H]21    1.1
NS(=O)(=O)[C@@H]1CCC[C@@H]2CCCC[C@@H](C(=O)O)[C@@H]21  0.3
NS(=O)(=O)[C@@H]1CCC[C@@H]2CCCC[C@@H](C(=O)O)[C@H]21   0.0

C9H11NO (±0.2 kcal/mol)

isomer                       relative enthalpy (kcal/mol)
CO[C@H]1C=C[C@H](CC#N)C=C1   0.2
CO[C@H]1C=C[C@@H](CC#N)C=C1  0.0

C8H10O4S (±0.6 kcal/mol)

isomer                            relative enthalpy (kcal/mol)
C=C/C=C(\CC(=O)O)C(=O)[S@@](C)=O  38.8
COc1cccc(S(=O)(=O)OC)c1           28.2
COCOS(=O)(=O)c1ccccc1             26.3
COS(=O)(=O)OCc1ccccc1             18.4
CS(=O)(=O)c1ccc(O)c(CO)c1         15.1
Cc1ccc(COS(=O)(=O)O)cc1           6.0
COC(=O)CC(O)(O)c1cccs1            1.8
O=C(O)[C@@H](O)[C@@H](O)Cc1cccs1  0.0